Conformers of CC(=O)CC(=C=O)Cc1ccc(C)cc1 (calculated, gas phase, atoms numbered as in the SMILES, hydrogens last, from a machine-learned potential, ±0.1 kcal/mol)

conformer: shape | relative energy (kcal/mol)
1: C1-C2-C4-C5 -164°; C2-C4-C5-C6 -125°; C4-C5-C8-C9 45°; C5-C8-C9-C10 71° | 0.00
2: C1-C2-C4-C5 163°; C2-C4-C5-C6 125°; C4-C5-C8-C9 -45°; C5-C8-C9-C10 -70° | 0.03
3: C1-C2-C4-C5 -172°; C2-C4-C5-C6 -122°; C4-C5-C8-C9 49°; C5-C8-C9-C10 -105° | 0.11
4: C1-C2-C4-C5 -51°; C2-C4-C5-C6 110°; C4-C5-C8-C9 75°; C5-C8-C9-C10 81° | 0.11
5: C1-C2-C4-C5 87°; C2-C4-C5-C6 -111°; C4-C5-C8-C9 63°; C5-C8-C9-C10 -100° | 0.13